Relaxed molecules: computed positions (Å); atoms in the order of the SMILES, hydrogens last

atom x y z
O1 4.423 -0.835 4.168
C2 3.629 -0.825 3.251
C3 2.824 0.334 2.873
C4 1.971 0.256 1.834
C5 1.127 1.338 1.389
C6 0.306 1.250 0.332
O7 0.281 0.141 -0.452
C8 -0.865 -0.091 -1.182
C9 -2.126 0.254 -0.712
C10 -3.240 -0.041 -1.494
C11 -3.094 -0.682 -2.717
C12 -1.823 -1.035 -3.164
C13 -0.704 -0.739 -2.400
H14 3.468 -1.726 2.632
H15 2.945 1.238 3.456
H16 1.902 -0.678 1.287
H17 1.151 2.277 1.922
H18 -0.335 2.064 0.018
H19 -2.240 0.722 0.254
H20 -4.224 0.223 -1.133
H21 -3.964 -0.910 -3.316
H22 -1.704 -1.537 -4.113
H23 0.292 -0.998 -2.730

Bonds of each atom but hydrogen, with their lengths:
O1: C2 1.213
C2: O1 1.213, C3 1.461, H14 1.105
C3: C2 1.461, C4 1.347, H15 1.082
C4: C3 1.347, C5 1.443, H16 1.085
C5: C4 1.443, C6 1.341, H17 1.080
C6: C5 1.341, O7 1.358, H18 1.083
O7: C6 1.358, C8 1.378
C8: O7 1.378, C9 1.389, C13 1.389
C9: C8 1.389, C10 1.393, H19 1.079
C10: C9 1.393, C11 1.388, H20 1.081
C11: C10 1.388, C12 1.393, H21 1.081
C12: C11 1.393, C13 1.387, H22 1.080
C13: C8 1.389, C12 1.387, H23 1.081

Double bonds: O1=C2, C3=C4, C5=C6
Aromatic bonds: C8:C9, C8:C13, C9:C10, C10:C11, C11:C12, C12:C13

C3=C4 E: C2 and C5 on opposite sides
C5=C6 Z: C4 and O7 on the same side

SMILES: O=C/C=C/C=C\Oc1ccccc1


atom x y z
O1 0.861 -0.220 1.682
C2 0.877 0.893 1.211
C3 0.357 1.216 -0.161
C4 0.060 -0.022 -0.992
O5 0.449 -0.076 -2.144
Si6 -0.908 -1.517 -0.272
H7 1.281 1.740 1.789
H8 -0.572 1.784 -0.030
H9 1.055 1.865 -0.693
H10 -1.783 -1.979 -1.365
H11 -1.726 -1.109 0.884
H12 0.047 -2.572 0.090

Bonds of each atom but hydrogen, with their lengths:
O1: C2 1.209
C2: O1 1.209, C3 1.502, H7 1.102
C3: C2 1.502, C4 1.520, H8 1.097, H9 1.092
C4: C3 1.520, O5 1.217, Si6 1.921
O5: C4 1.217
Si6: C4 1.921, H10 1.474, H11 1.474, H12 1.468

Double bonds: O1=C2, C4=O5

SMILES: O=CCC(=O)[SiH3]